Conformers (computed, isolated molecules, atoms numbered as in the SMILES, hydrogens last, ±0.1 kcal/mol):

**C[C@@H]([C@@H]1CCC[C@@H]2CCC[C@H]2C1)[C@@H]1CN[C@H]2O[C@@H](F)[C@@H]12**

| conformer | shape | relative energy (kcal/mol) |
| --- | --- | --- |
| 1 | C1-C2-C3-C4 -60°; C1-C2-C13-C14 55° | 0.00 |
| 2 | C1-C2-C3-C4 -46°; C1-C2-C13-C14 59° | 0.25 |
| 3 | C1-C2-C3-C4 -41°; C1-C2-C13-C14 -78° | 1.80 |
| 4 | C1-C2-C3-C4 -52°; C1-C2-C13-C14 134° | 1.91 |
| 5 | C1-C2-C3-C4 -170°; C1-C2-C13-C14 -69° | 2.58 |

**C[C@@H]([C@@H]1CCC[C@H]2CCC[C@@H]2C1)[C@H]1CN[C@@H]2O[C@@H](F)[C@@H]12**

| conformer | shape | relative energy (kcal/mol) |
| --- | --- | --- |
| 1 | C1-C2-C3-C4 57°; C1-C2-C13-C14 63° | 0.00 |
| 2 | C1-C2-C3-C4 -73°; C1-C2-C13-C14 39° | 0.45 |
| 3 | C1-C2-C3-C4 51°; C1-C2-C13-C14 60° | 0.54 |
| 4 | C1-C2-C3-C4 -167°; C1-C2-C13-C14 -49° | 1.36 |
| 5 | C1-C2-C3-C4 -50°; C1-C2-C13-C14 -65° | 1.64 |

**O=C(O)N(c1ccc(Cl)cc1)C(F)(F)F**

| conformer | shape | relative energy (kcal/mol) |
| --- | --- | --- |
| 1 | O1-C2-O3-H16 0°; O1-C2-N4-C5 -169°; C2-N4-C5-C6 -94°; C2-N4-C12-F13 57° | 0.00 |
| 2 | O1-C2-O3-H16 0°; O1-C2-N4-C5 8°; C2-N4-C5-C6 94°; C2-N4-C12-F13 58° | 0.20 |
| 3 | O1-C2-O3-H16 179°; O1-C2-N4-C5 162°; C2-N4-C5-C6 106°; C2-N4-C12-F13 -176° | 4.04 |
| 4 | O1-C2-O3-H16 -169°; O1-C2-N4-C5 -5°; C2-N4-C5-C6 103°; C2-N4-C12-F13 -57° | 4.72 |